## Enthalpies of homolysis (computed, gas phase, 298.15 K, ±0.02 eV)

### O=C(CF)NCC1CC1

{"bond": "N-H", "radicals_formed": "O=C(CF)[N]CC1CC1 + [H]", "enthalpy_of_homolysis_ev": 4.842}
{"bond": "C-F", "radicals_formed": "[CH2]C(=O)NCC1CC1 + [F]", "enthalpy_of_homolysis_ev": 4.730}
{"bond": "C-H", "radicals_formed": "O=C(CF)NCC1[CH]C1 + [H]", "enthalpy_of_homolysis_ev": 4.724}
{"bond": "C-H", "radicals_formed": "O=C(CF)NC[C]1CC1 + [H]", "enthalpy_of_homolysis_ev": 4.634}
{"bond": "C-N", "radicals_formed": "O=[C]CF + [NH]CC1CC1", "enthalpy_of_homolysis_ev": 4.360}
{"bond": "C-N", "radicals_formed": "[NH]C(=O)CF + [CH2]C1CC1", "enthalpy_of_homolysis_ev": 4.250}
{"bond": "C-H", "radicals_formed": "O=C([CH]F)NCC1CC1 + [H]", "enthalpy_of_homolysis_ev": 4.154}
{"bond": "C-C", "radicals_formed": "[CH2]NC(=O)CF + [CH]1CC1", "enthalpy_of_homolysis_ev": 4.025}
{"bond": "C-H", "radicals_formed": "O=C(CF)N[CH]C1CC1 + [H]", "enthalpy_of_homolysis_ev": 4.016}
{"bond": "C-C", "radicals_formed": "O=[C]NCC1CC1 + [CH2]F", "enthalpy_of_homolysis_ev": 3.870}

### Cc1cncc(C(F)(F)F)c1

{"bond": "C-F", "radicals_formed": "Cc1cncc([C](F)F)c1 + [F]", "enthalpy_of_homolysis_ev": 5.164}
{"bond": "C-H", "radicals_formed": "Cc1[c]c(C(F)(F)F)cnc1 + [H]", "enthalpy_of_homolysis_ev": 4.905}
{"bond": "C-C", "radicals_formed": "Cc1c[c]cnc1 + F[C](F)F", "enthalpy_of_homolysis_ev": 4.754}
{"bond": "C-H", "radicals_formed": "Cc1cn[c]c(C(F)(F)F)c1 + [H]", "enthalpy_of_homolysis_ev": 4.688}
{"bond": "C-H", "radicals_formed": "Cc1[c]ncc(C(F)(F)F)c1 + [H]", "enthalpy_of_homolysis_ev": 4.644}
{"bond": "C-C", "radicals_formed": "[CH3] + FC(F)(F)c1c[c]cnc1", "enthalpy_of_homolysis_ev": 4.546}
{"bond": "C-H", "radicals_formed": "[CH2]c1cncc(C(F)(F)F)c1 + [H]", "enthalpy_of_homolysis_ev": 3.912}